## Conformers (calculated, gas phase, atoms numbered as in the SMILES, hydrogens last, from a machine-learned potential, ±0.4 kJ/mol)

### C#CC/C=N/C(=O)CB(O)O

{"conformer": "1", "shape": "C2-C3-C4-N5 130°; C4-N5-C6-O7 -44°; N5-C6-C8-B9 57°; C6-C8-B9-O10 147°; C8-B9-O10-H18 178°; hydrogen bond O11-H···N5 2.00 Å", "relative_energy_kj_per_mol": 0.0}
{"conformer": "2", "shape": "C2-C3-C4-N5 -134°; C4-N5-C6-O7 -61°; N5-C6-C8-B9 143°; C6-C8-B9-O10 22°; C8-B9-O10-H18 -2°; hydrogen bond O10-H···O7 1.93 Å", "relative_energy_kj_per_mol": 1.0}
{"conformer": "3", "shape": "C2-C3-C4-N5 129°; C4-N5-C6-O7 -44°; N5-C6-C8-B9 60°; C6-C8-B9-O10 145°; C8-B9-O10-H18 -3°; hydrogen bond O11-H···N5 2.01 Å", "relative_energy_kj_per_mol": 10.4}

### C#CC/C=N\C(=O)CB(O)O

{"conformer": "1", "shape": "C2-C3-C4-N5 47°; C4-N5-C6-O7 73°; N5-C6-C8-B9 153°; C6-C8-B9-O10 26°; C8-B9-O10-H18 -5°; hydrogen bond O10-H···O7 1.92 Å", "relative_energy_kj_per_mol": 0.0}
{"conformer": "2", "shape": "C2-C3-C4-N5 34°; C4-N5-C6-O7 74°; N5-C6-C8-B9 148°; C6-C8-B9-O10 29°; C8-B9-O10-H18 -5°; hydrogen bond O10-H···O7 1.94 Å", "relative_energy_kj_per_mol": 9.9}
{"conformer": "3", "shape": "C2-C3-C4-N5 138°; C4-N5-C6-O7 62°; N5-C6-C8-B9 78°; C6-C8-B9-O10 -3°; C8-B9-O10-H18 -179°", "relative_energy_kj_per_mol": 15.4}

### C#CC/C=N/C(=O)CC1CC1

{"conformer": "1", "shape": "C2-C3-C4-N5 128°; C4-N5-C6-O7 -50°; N5-C6-C8-C9 -171°; C6-C8-C9-C10 88°", "relative_energy_kj_per_mol": 0.0}
{"conformer": "2", "shape": "C2-C3-C4-N5 129°; C4-N5-C6-O7 -49°; N5-C6-C8-C9 -178°; C6-C8-C9-C10 -156°", "relative_energy_kj_per_mol": 0.8}
{"conformer": "3", "shape": "C2-C3-C4-N5 132°; C4-N5-C6-O7 50°; N5-C6-C8-C9 170°; C6-C8-C9-C10 -87°", "relative_energy_kj_per_mol": 1.4}
{"conformer": "4", "shape": "C2-C3-C4-N5 135°; C4-N5-C6-O7 50°; N5-C6-C8-C9 -177°; C6-C8-C9-C10 87°", "relative_energy_kj_per_mol": 2.0}